**Reaction enthalpies from bond strengths, calculated (gas phase, 298.15 K, bond dissociation enthalpies in kJ/mol, ±2 kJ/mol)**

COC(C)(C)CC(=O)O + chlorine (ClCl) -> O=C(O)Cl + COC(C)(C)CCl
Broken: C-C in COC(C)(C)CC(=O)O 389.7, Cl-Cl in chlorine (ClCl) 242.0
Formed: C-Cl in O=C(O)Cl 352.0, C-Cl in COC(C)(C)CCl 355.4
ΔH = 631.7 - 707.4 = -75.7 kJ/mol